Calculated electron affinities of radicals (gas phase, 298.15 K, machine-learned potential, ±0.03 eV)

radical,anion,electron affinity (eV)
CS(=O)C(O)=CC(=O)Cc1ccc([NH])cc1,CS(=O)C(O)=CC(=O)Cc1ccc([NH-])cc1,2.041
[CH2]S(=O)(=O)CC(=O)C=C(O)CO,[CH2-]S(=O)(=O)CC(=O)C=C(O)CO,2.713
[CH2]S(=O)(=O)C(O)=CC(=O)Cc1ccco1,[CH2-]S(=O)(=O)C(O)=CC(=O)Cc1ccco1,2.856
CSC([O])=CC(=O)CC1CC1,CSC([O-])=CC(=O)CC1CC1,3.093
CS(=O)[CH]C(=O)C=C(O)c1ccc(C#N)cc1,CS(=O)[CH-]C(=O)C=C(O)c1ccc(C#N)cc1,3.349
CS(=O)C([O])=CC(=O)Cc1ccc(N)cc1,CS(=O)C([O-])=CC(=O)Cc1ccc(N)cc1,3.555
CS(=O)(=O)[CH]C(=O)C=C(O)CO,CS(=O)(=O)[CH-]C(=O)C=C(O)CO,3.597
CS(=O)CC(=O)C=C([O])c1ccc(C#N)cc1,CS(=O)CC(=O)C=C([O-])c1ccc(C#N)cc1,3.663
CS(=O)(=O)CC(=O)C=C([O])CO,CS(=O)(=O)CC(=O)C=C([O-])CO,3.711
CS(=O)C([O])=CC(=O)CCCl,CS(=O)C([O-])=CC(=O)CCCl,3.715
CS(=O)(=O)C([O])=CC(=O)Cc1ccco1,CS(=O)(=O)C([O-])=CC(=O)Cc1ccco1,3.967